Deprotonation enthalpies of C=C(C)CC(=O)O (computed, gas phase, 298.15 K, machine-learned potential, ±1.8 kJ/mol):

ion formed: atom | deprotonation enthalpy (kJ/mol)
- C=C(C)CC(=O)[O-]: O | 1434.9
- C=C(C)[CH-]C(=O)O: C | 1486.9